Calculated bond lengths and angles (isolated molecules, atoms numbered as in the SMILES, hydrogens last)

COC(=O)CC(=S)c1ccc(Cl)cc1

| bond | length (Å) |
| --- | --- |
| C1-O2 | 1.434 |
| O2-C3 | 1.337 |
| C3=O4 | 1.204 |
| C3-C5 | 1.513 |
| C5-C6 | 1.512 |
| C6=S7 | 1.630 |
| C6-C8 | 1.477 |
| C8:C9 | 1.401 |
| C9:C10 | 1.389 |
| C10:C11 | 1.387 |
| C11-Cl12 | 1.727 |
| C11:C13 | 1.392 |
| C13:C14 | 1.383 |
| C14:C8 | 1.401 |

| angle | value (degrees) |
| --- | --- |
| C1-O2-C3 | 114.6 |
| O2-C3-O4 | 124.1 |
| O2-C3-C5 | 111.1 |
| O4-C3-C5 | 124.8 |
| C3-C5-C6 | 113.7 |
| C5-C6-S7 | 119.9 |
| C5-C6-C8 | 116.9 |
| S7-C6-C8 | 123.2 |
| C6-C8-C9 | 121.0 |
| C6-C8-C14 | 120.6 |
| C9-C8-C14 | 118.4 |
| C8-C9-C10 | 121.0 |
| C9-C10-C11 | 119.2 |
| C10-C11-Cl12 | 119.5 |

CC(=O)CCC(O)(O)S

| bond | length (Å) |
| --- | --- |
| C1-C2 | 1.502 |
| C2=O3 | 1.216 |
| C2-C4 | 1.511 |
| C4-C5 | 1.520 |
| C5-C6 | 1.523 |
| C6-O7 | 1.395 |
| C6-O8 | 1.390 |
| C6-S9 | 1.841 |

| angle | value (degrees) |
| --- | --- |
| C1-C2-O3 | 121.3 |
| C1-C2-C4 | 116.5 |
| O3-C2-C4 | 122.3 |
| C2-C4-C5 | 114.5 |
| C4-C5-C6 | 114.6 |
| C5-C6-O7 | 105.4 |
| C5-C6-O8 | 113.5 |
| C5-C6-S9 | 112.8 |
| O7-C6-O8 | 112.1 |
| O7-C6-S9 | 110.8 |
| O8-C6-S9 | 102.4 |

COc1ccc(/C=C/[C@H](O)C#N)cc1

| bond | length (Å) |
| --- | --- |
| C1-O2 | 1.416 |
| O2-C3 | 1.356 |
| C3:C4 | 1.390 |
| C4:C5 | 1.394 |
| C5:C6 | 1.392 |
| C6-C7 | 1.463 |
| C7=C8 | 1.338 |
| C8-C9 | 1.501 |
| C9-O10 | 1.417 |
| C9-C11 | 1.479 |
| C11#N12 | 1.156 |
| C6:C13 | 1.404 |
| C13:C14 | 1.379 |
| C14:C3 | 1.400 |

| angle | value (degrees) |
| --- | --- |
| C1-O2-C3 | 117.0 |
| O2-C3-C4 | 124.6 |
| O2-C3-C14 | 115.7 |
| C4-C3-C14 | 119.7 |
| C3-C4-C5 | 119.2 |
| C4-C5-C6 | 121.9 |
| C5-C6-C7 | 118.9 |
| C5-C6-C13 | 117.8 |
| C7-C6-C13 | 123.3 |
| C6-C7-C8 | 126.6 |
| C7-C8-C9 | 124.7 |
| C8-C9-O10 | 111.9 |
| C8-C9-C11 | 111.9 |
| O10-C9-C11 | 110.8 |

COc1ccc(/C=C\[C@H](O)C#N)cc1

| bond | length (Å) |
| --- | --- |
| C1-O2 | 1.415 |
| O2-C3 | 1.356 |
| C3:C4 | 1.393 |
| C4:C5 | 1.391 |
| C5:C6 | 1.394 |
| C6-C7 | 1.467 |
| C7=C8 | 1.341 |
| C8-C9 | 1.503 |
| C9-O10 | 1.420 |
| C9-C11 | 1.479 |
| C11#N12 | 1.156 |
| C6:C13 | 1.404 |
| C13:C14 | 1.383 |
| C14:C3 | 1.396 |

| angle | value (degrees) |
| --- | --- |
| C1-O2-C3 | 117.0 |
| O2-C3-C4 | 124.5 |
| O2-C3-C14 | 115.8 |
| C4-C3-C14 | 119.7 |
| C3-C4-C5 | 119.3 |
| C4-C5-C6 | 121.8 |
| C5-C6-C7 | 118.8 |
| C5-C6-C13 | 117.9 |
| C7-C6-C13 | 123.2 |
| C6-C7-C8 | 128.0 |
| C7-C8-C9 | 124.7 |
| C8-C9-O10 | 114.0 |
| C8-C9-C11 | 109.5 |
| O10-C9-C11 | 110.2 |

C=C(C#N)CO/C=C/C(=O)O

| bond | length (Å) |
| --- | --- |
| C1=C2 | 1.335 |
| C2-C3 | 1.436 |
| C3#N4 | 1.158 |
| C2-C5 | 1.501 |
| C5-O6 | 1.413 |
| O6-C7 | 1.341 |
| C7=C8 | 1.340 |
| C8-C9 | 1.467 |
| C9=O10 | 1.207 |
| C9-O11 | 1.350 |

| angle | value (degrees) |
| --- | --- |
| C1-C2-C3 | 120.9 |
| C1-C2-C5 | 124.9 |
| C3-C2-C5 | 114.2 |
| C2-C3-N4 | 177.6 |
| C2-C5-O6 | 108.7 |
| C5-O6-C7 | 116.2 |
| O6-C7-C8 | 127.5 |
| C7-C8-C9 | 117.6 |
| C8-C9-O10 | 126.4 |
| C8-C9-O11 | 111.2 |
| O10-C9-O11 | 122.4 |

C=C[SiH2]CS(C)(=O)=O

| bond | length (Å) |
| --- | --- |
| C1=C2 | 1.338 |
| C2-Si3 | 1.847 |
| Si3-C4 | 1.899 |
| C4-S5 | 1.761 |
| S5-C6 | 1.768 |
| S5=O7 | 1.437 |
| S5=O8 | 1.433 |

| angle | value (degrees) |
| --- | --- |
| C1-C2-Si3 | 121.8 |
| C2-Si3-C4 | 111.3 |
| Si3-C4-S5 | 111.4 |
| C4-S5-C6 | 104.7 |
| C4-S5-O7 | 107.6 |
| C4-S5-O8 | 108.3 |
| C6-S5-O7 | 107.7 |
| C6-S5-O8 | 107.7 |
| O7-S5-O8 | 119.8 |